Computed reaction energies (gas phase, 298.15 K, machine-learned potential, ±3 kJ/mol)

reaction,reaction enthalpy (kJ/mol),ΔG (kJ/mol),log10 K
CC(=O)OC1CCN(C(C)=O)C(=O)C1 + C -> CC + CC(=O)OC1CCN(C=O)C(=O)C1,26,21,-3.7
CC(=O)OC1CCN(C(C)=O)C(=O)C1 + C -> CC + CC(=O)N1CCC(OC=O)CC1=O,43,42,-7.4
CC(=O)OC1CCN(C(C)=O)C(=O)C1 + O -> CC(=O)N1CCC(O)CC1=O + CC(=O)O,16,9,-1.6
CC(=O)OC1CCN(C(C)=O)C(=O)C1 + ClCl -> CC(=O)OC1CCN(C(=O)CCl)C(=O)C1 + Cl,-100,-96,16.8
CC(=O)OC1CCN(C(C)=O)C(=O)C1 + ClCl -> CC(=O)OC1CC(=O)N(C(C)=O)C(Cl)C1 + Cl,-120,-118,20.7
CC(=O)OC1CCN(C(N)=O)C(=O)C1 + C -> CC + NC(=O)N1CCC(OC=O)CC1=O,43,42,-7.3
CC(=O)OC1CCN(C(N)=O)C(=O)C1 + O -> CC(=O)O + NC(=O)N1CCC(O)CC1=O,16,9,-1.6
CC(=O)OC1CCN(C(N)=O)C(=O)C1 + ClCl -> CC(=O)OC1CCN(C(N)=O)C(=O)C1Cl + Cl,-102,-99,17.4
CC(=O)OC1CCN(C(N)=O)C(=O)C1 + ClCl -> CC(=O)OC1(Cl)CCN(C(N)=O)C(=O)C1 + Cl,-119,-115,20.1
CC(=O)OC1CCN(C(N)=O)C(=O)C1 + O -> CC(=O)OC1CCN(C(=O)O)C(=O)C1 + N,7,9,-1.5
CC(=O)OC1CCN(C=O)C(=O)C1 + C -> CC + O=COC1CCN(C=O)C(=O)C1,44,42,-7.4
CC(=O)OC1CCN(C=O)C(=O)C1 + O -> CC(=O)O + O=CN1CCC(O)CC1=O,16,9,-1.5
CC(=O)OC1CCN(C=O)C(=O)C1 + ClCl -> CC(=O)OC1CC(=O)N(C=O)C(Cl)C1 + Cl,-116,-113,19.8
CC(=O)OC1CCN(C=O)C(=O)C1 + OO -> CC(=O)OC1CCN(C(=O)O)C(=O)C1 + O,-354,-346,60.5
CC(=O)OC1CCN(C=O)C(=O)C1 + ClCl -> CC(=O)OC1CCN(C=O)C(=O)C1Cl + Cl,-101,-98,17.2